# Deprotonation enthalpies of CSc1coc(CO)n1 (computed, gas phase, 298.15 K, ±0.02 eV)

{"ion_formed": "CSc1coc(C[O-])n1", "atom": "O", "deprotonation_enthalpy_ev": 15.877}